**Tautomers, computed (isolated molecules, 298.15 K, from a machine-learned potential, ±0.4 kcal/mol)**

| tautomer A | tautomer B | ΔH (A to B) (kcal/mol) | ΔG (A to B) (kcal/mol) | B at equilibrium (%) |
| --- | --- | --- | --- | --- |
| C=CCC(N=O)C(N)=O | C=CCC(=NO)C(N)=O | -18.8 | -18.6 | >99 |
| C=CCC(N=O)C(=N)O | C=CCC(=NO)C(N)=O | -31.7 | -31.7 | >99 |
| C=CCC(=NO)C(=N)O | C=CCC(=NO)C(N)=O | -11.7 | -12.4 | >99 |
| CC1=CNC(=CCO)O1 | Cc1cnc(CCO)o1 | -26.8 | -25.8 | >99 |
| C#CC1CCCC1=CO | C#CC1CCCC1C=O | -5.9 | -6.4 | >99 |